**Electron affinities of radicals, calculated (gas phase, 298.15 K, ±2 kJ/mol)**

radical	anion	electron affinity (kJ/mol)
[NH]c1ccc(C2C=C2S)cc1	[NH-]c1ccc(C2C=C2S)cc1	161